Bond strengths of Cc1nc2ccc(C=O)cc2[nH]1, computed (isolated molecules, 298.15 K, ±0.02 eV):

| bond | radicals formed | bond dissociation enthalpy (eV) |
| --- | --- | --- |
| C-H | Cc1nc2[c]cc(C=O)cc2[nH]1 + [H] | 4.980 |
| C-H | Cc1nc2ccc(C=O)[c]c2[nH]1 + [H] | 4.967 |
| C-H | Cc1nc2c[c]c(C=O)cc2[nH]1 + [H] | 4.931 |
| C-C | [CH3] + O=Cc1ccc2n[c][nH]c2c1 | 4.792 |
| C-C | Cc1nc2cc[c]cc2[nH]1 + [CH]=O | 4.380 |
| N-H | CC1=Nc2ccc(C=O)cc2[N]1 + [H] | 4.340 |
| C-H | Cc1nc2ccc([C]=O)cc2[nH]1 + [H] | 3.949 |
| C-H | [CH2]c1nc2ccc(C=O)cc2[nH]1 + [H] | 3.940 |